Computed bond dissociation enthalpies (isolated molecules, 298.15 K, some bonds left out, machine-learned potential, ±0.5 kcal/mol)

**CS(=O)C(Cl)Cl**

| bond | radicals formed | bond dissociation enthalpy (kcal/mol) |
| --- | --- | --- |
| C-S | [CH3] + O=[S]C(Cl)Cl | 55.9 |
| C-S | C[S]=O + Cl[CH]Cl | 46.4 |
| C-Cl | CS(=O)[CH]Cl + [Cl] | 77.1 |
| C-H | [CH2]S(=O)C(Cl)Cl + [H] | 102.4 |
| C-H | CS(=O)[C](Cl)Cl + [H] | 94.5 |

**CN(C)CO[SiH2]c1ccc(F)cc1**

| bond | radicals formed | bond dissociation enthalpy (kcal/mol) |
| --- | --- | --- |
| C-N | [CH3] + C[N]CO[SiH2]c1ccc(F)cc1 | 80.1 |
| C-N | C[N]C + [CH2]O[SiH2]c1ccc(F)cc1 | 82.8 |
| C-O | [CH2]N(C)C + [O][SiH2]c1ccc(F)cc1 | 93.7 |
| O-Si | CN(C)C[O] + Fc1ccc([SiH2])cc1 | 114.7 |
| C-Si | CN(C)CO[SiH2] + Fc1cc[c]cc1 | 103.6 |
| C-F | CN(C)CO[SiH2]c1cc[c]cc1 + [F] | 126.7 |
| C-H | [CH2]N(C)CO[SiH2]c1ccc(F)cc1 + [H] | 93.9 |
| C-H | CN(C)[CH]O[SiH2]c1ccc(F)cc1 + [H] | 93.2 |
| Si-H | CN(C)CO[SiH]c1ccc(F)cc1 + [H] | 93.0 |
| C-H | CN(C)CO[SiH2]c1[c]cc(F)cc1 + [H] | 111.7 |
| C-H | CN(C)CO[SiH2]c1c[c]c(F)cc1 + [H] | 114.9 |

**CS(=O)(=O)N1CCN(C2CC2)CC1**

| bond | radicals formed | bond dissociation enthalpy (kcal/mol) |
| --- | --- | --- |
| C-S | [CH3] + O=[S](=O)N1CCN(C2CC2)CC1 | 73.7 |
| N-S | C[S](=O)=O + C1CN(C2CC2)CC[N]1 | 73.0 |
| C-N | CS(=O)(=O)N1CC[N]CC1 + [CH]1CC1 | 93.3 |
| C-H | [CH2]S(=O)(=O)N1CCN(C2CC2)CC1 + [H] | 103.5 |
| C-H | CS(=O)(=O)N1[CH]CN(C2CC2)CC1 + [H] | 95.6 |
| C-H | CS(=O)(=O)N1C[CH]N(C2CC2)CC1 + [H] | 95.5 |
| C-H | CS(=O)(=O)N1CCN([C]2CC2)CC1 + [H] | 100.3 |
| C-H | CS(=O)(=O)N1CCN(C2[CH]C2)CC1 + [H] | 110.0 |

**CC(C)COC(=O)C(C)N**

| bond | radicals formed | bond dissociation enthalpy (kcal/mol) |
| --- | --- | --- |
| C-C | [CH3] + C[CH]COC(=O)C(C)N | 89.2 |
| C-C | C[CH]C + [CH2]OC(=O)C(C)N | 88.7 |
| C-O | CC(C)C[O] + CC(N)[C]=O | 99.4 |
| C-C | CC(C)CO[C]=O + C[CH]N | 86.2 |
| C-C | CC(C)COC(=O)[CH]N + [CH3] | 71.5 |
| C-N | C[CH]C(=O)OCC(C)C + [NH2] | 80.0 |
| C-H | [CH2]C(C)COC(=O)C(C)N + [H] | 101.9 |
| C-H | C[C](C)COC(=O)C(C)N + [H] | 97.7 |
| C-H | CC(C)[CH]OC(=O)C(C)N + [H] | 99.0 |
| C-H | C[C](N)C(=O)OCC(C)C + [H] | 79.2 |
| C-H | [CH2]C(N)C(=O)OCC(C)C + [H] | 102.4 |
| N-H | CC(C)COC(=O)C(C)[NH] + [H] | 101.2 |

**O=[N+]([O-])c1ccnc([N+](=O)[O-])c1**

| bond | radicals formed | bond dissociation enthalpy (kcal/mol) |
| --- | --- | --- |
| C-H | O=[N+]([O-])c1[c]cnc([N+](=O)[O-])c1 + [H] | 117.4 |
| C-H | O=[N+]([O-])c1c[c]nc([N+](=O)[O-])c1 + [H] | 110.1 |
| C-H | O=[N+]([O-])c1[c]c([N+](=O)[O-])ncc1 + [H] | 118.4 |
| C-N | O=[N+][O-] + O=[N+]([O-])c1c[c]ccn1 | 68.6 |
| C-N | O=[N+]([O-])c1c[c]ncc1 + O=[N+][O-] | 64.4 |

**CON1CCN(F)CC1**

| bond | radicals formed | bond dissociation enthalpy (kcal/mol) |
| --- | --- | --- |
| C-O | [CH3] + [O]N1CCN(F)CC1 | 55.0 |
| N-O | C[O] + FN1CC[N]CC1 | 54.9 |
| F-N | CON1CC[N]CC1 + [F] | 71.1 |
| C-H | [CH2]ON1CCN(F)CC1 + [H] | 96.8 |
| C-H | CON1[CH]CN(F)CC1 + [H] | 96.1 |

**COC1CCC(=O)C(C)C1**

| bond | radicals formed | bond dissociation enthalpy (kcal/mol) |
| --- | --- | --- |
| C-O | [CH3] + CC1CC([O])CCC1=O | 84.5 |
| C-O | C[O] + CC1C[CH]CCC1=O | 86.9 |
| C-C | COC1C[CH]C(=O)CC1 + [CH3] | 81.9 |
| C-H | [CH2]OC1CCC(=O)C(C)C1 + [H] | 95.5 |
| C-H | CO[C]1CCC(=O)C(C)C1 + [H] | 96.2 |
| C-H | COC1[CH]CC(=O)C(C)C1 + [H] | 98.9 |
| C-H | COC1C[CH]C(=O)C(C)C1 + [H] | 92.3 |
| C-H | COC1CCC(=O)[C](C)C1 + [H] | 88.2 |
| C-H | [CH2]C1CC(OC)CCC1=O + [H] | 102.0 |
| C-H | COC1[CH]C(C)C(=O)CC1 + [H] | 98.8 |

**CC(=O)CC(C)C(=O)NCN(C)C**

| bond | radicals formed | bond dissociation enthalpy (kcal/mol) |
| --- | --- | --- |
| C-C | [CH3] + CC(C[C]=O)C(=O)NCN(C)C | 86.0 |
| C-C | C[C]=O + [CH2]C(C)C(=O)NCN(C)C | 86.1 |
| C-C | [CH2]C(C)=O + C[CH]C(=O)NCN(C)C | 80.0 |
| C-C | CC(=O)C[CH]C(=O)NCN(C)C + [CH3] | 85.6 |
| C-C | C[CH]CC(C)=O + CN(C)CN[C]=O | 88.2 |
| C-N | CC(=O)CC(C)[C]=O + CN(C)C[NH] | 99.1 |
| C-N | CC(=O)CC(C)C([NH])=O + [CH2]N(C)C | 90.9 |
| C-N | [CH2]NC(=O)C(C)CC(C)=O + C[N]C | 75.3 |
| C-N | C[N]CNC(=O)C(C)CC(C)=O + [CH3] | 79.4 |
| C-H | [CH2]C(=O)CC(C)C(=O)NCN(C)C + [H] | 97.4 |
| C-H | CC(=O)[CH]C(C)C(=O)NCN(C)C + [H] | 91.6 |
| C-H | C[C](CC(C)=O)C(=O)NCN(C)C + [H] | 92.5 |
| C-H | [CH2]C(CC(C)=O)C(=O)NCN(C)C + [H] | 101.9 |
| N-H | CC(=O)CC(C)C(=O)[N]CN(C)C + [H] | 106.6 |
| C-H | CC(=O)CC(C)C(=O)N[CH]N(C)C + [H] | 92.1 |
| C-H | [CH2]N(C)CNC(=O)C(C)CC(C)=O + [H] | 92.7 |